## Computed electron affinities of radicals (gas phase, 298.15 K, machine-learned potential, ±2 kJ/mol)

radical: anion | electron affinity (kJ/mol)
- [O]C(=O)C1CCCC(Cc2ccccc2)O1: O=C([O-])C1CCCC(Cc2ccccc2)O1 | 355.1
- [O]C(=O)C1CCCC(F)O1: O=C([O-])C1CCCC(F)O1 | 362.6
- [O]C(=O)C1CCCC(O)O1: O=C([O-])C1CCCC(O)O1 | 372.9
- [O]C1CCCC(C(=O)O)O1: O=C(O)C1CCCC([O-])O1 | 303.4
- [O]C(=O)C1CCCC(S)O1: O=C([O-])C1CCCC(S)O1 | 366.3
- O=C(O)C1CCCC([S])O1: O=C(O)C1CCCC([S-])O1 | 276.7